## Conformers (calculated, gas phase, atoms numbered as in the SMILES, hydrogens last, machine-learned potential, ±0.004 eV)

### C/N=C(\CCc1ccccc1)c1cccs1

| conformer | shape | ΔE (eV) |
| --- | --- | --- |
| 1 | N2-C3-C4-C5 102°; C3-C4-C5-C6 -63°; C4-C5-C6-C7 86°; N2-C3-C12-C13 176° | 0.000 |
| 2 | N2-C3-C4-C5 -77°; C3-C4-C5-C6 -64°; C4-C5-C6-C7 -89°; N2-C3-C12-C13 175° | 0.021 |
| 3 | N2-C3-C4-C5 94°; C3-C4-C5-C6 180°; C4-C5-C6-C7 86°; N2-C3-C12-C13 180° | 0.050 |

### C=CC[C@@H]1C=C(CCO)C1

| conformer | shape | ΔE (eV) |
| --- | --- | --- |
| 1 | C1-C2-C3-C4 106°; C2-C3-C4-C5 40°; C5-C6-C7-C8 -117°; C6-C7-C8-O9 60°; C7-C8-O9-H22 -59° | 0.000 |
| 2 | C1-C2-C3-C4 113°; C2-C3-C4-C5 -72°; C5-C6-C7-C8 101°; C6-C7-C8-O9 -63°; C7-C8-O9-H22 48° | 0.038 |
| 3 | C1-C2-C3-C4 107°; C2-C3-C4-C5 41°; C5-C6-C7-C8 -79°; C6-C7-C8-O9 -58°; C7-C8-O9-H22 67° | 0.055 |
| 4 | C1-C2-C3-C4 -3°; C2-C3-C4-C5 -73°; C5-C6-C7-C8 12°; C6-C7-C8-O9 65°; C7-C8-O9-H22 -53° | 0.068 |
| 5 | C1-C2-C3-C4 -122°; C2-C3-C4-C5 45°; C5-C6-C7-C8 103°; C6-C7-C8-O9 -63°; C7-C8-O9-H22 46° | 0.084 |

### CC#C[C@@H](O)/C=C/N

| conformer | shape | ΔE (eV) |
| --- | --- | --- |
| 1 | C3-C4-O5-H13 68°; C3-C4-C6-C7 -5°; C6-C7-N8-H16 -150° | 0.000 |
| 2 | C3-C4-O5-H13 -35°; C3-C4-C6-C7 123°; C6-C7-N8-H16 -149° | 0.041 |
| 3 | C3-C4-O5-H13 -55°; C3-C4-C6-C7 2°; C6-C7-N8-H16 150° | 0.048 |
| 4 | C3-C4-O5-H13 168°; C3-C4-C6-C7 128°; C6-C7-N8-H16 150° | 0.050 |
| 5 | C3-C4-O5-H13 168°; C3-C4-C6-C7 124°; C6-C7-N8-H16 -18° | 0.056 |

### CC#C[C@@H](O)/C=C\N

| conformer | shape | ΔE (eV) |
| --- | --- | --- |
| 1 | C3-C4-O5-H13 65°; C3-C4-C6-C7 -179°; C6-C7-N8-H16 162°; hydrogen bond N8-H···O5 2.20 Å | 0.000 |
| 2 | C3-C4-O5-H13 80°; C3-C4-C6-C7 -39°; C6-C7-N8-H16 24° | 0.060 |
| 3 | C3-C4-O5-H13 -44°; C3-C4-C6-C7 -81°; C6-C7-N8-H16 -23°; hydrogen bond N8-H···O5 2.13 Å | 0.064 |
| 4 | C3-C4-O5-H13 161°; C3-C4-C6-C7 -69°; C6-C7-N8-H16 152° | 0.075 |
| 5 | C3-C4-O5-H13 -37°; C3-C4-C6-C7 121°; C6-C7-N8-H16 22° | 0.131 |

### CCC(=O)OCN(C)C

| conformer | shape | ΔE (eV) |
| --- | --- | --- |
| 1 | C1-C2-C3-O4 0°; C2-C3-O5-C6 180°; C3-O5-C6-N7 -180°; O5-C6-N7-C8 65° | 0.000 |
| 2 | C1-C2-C3-O4 118°; C2-C3-O5-C6 179°; C3-O5-C6-N7 -179°; O5-C6-N7-C8 -65° | 0.035 |
| 3 | C1-C2-C3-O4 61°; C2-C3-O5-C6 179°; C3-O5-C6-N7 -178°; O5-C6-N7-C8 -65° | 0.035 |
| 4 | C1-C2-C3-O4 -94°; C2-C3-O5-C6 -177°; C3-O5-C6-N7 -180°; O5-C6-N7-C8 -65° | 0.036 |
| 5 | C1-C2-C3-O4 -2°; C2-C3-O5-C6 -179°; C3-O5-C6-N7 -178°; O5-C6-N7-C8 -68° | 0.128 |

### FC(F)CO[SiH2]c1ccc(Cl)cc1

| conformer | shape | ΔE (eV) |
| --- | --- | --- |
| 1 | F1-C2-C4-O5 -176°; C2-C4-O5-Si6 -83°; C4-O5-Si6-C7 -37°; O5-Si6-C7-C8 98° | 0.000 |
| 2 | F1-C2-C4-O5 -69°; C2-C4-O5-Si6 149°; C4-O5-Si6-C7 -50°; O5-Si6-C7-C8 134° | 0.008 |
| 3 | F1-C2-C4-O5 -176°; C2-C4-O5-Si6 -87°; C4-O5-Si6-C7 -151°; O5-Si6-C7-C8 -143° | 0.030 |
| 4 | F1-C2-C4-O5 -174°; C2-C4-O5-Si6 -180°; C4-O5-Si6-C7 -60°; O5-Si6-C7-C8 115° | 0.033 |
| 5 | F1-C2-C4-O5 58°; C2-C4-O5-Si6 77°; C4-O5-Si6-C7 36°; O5-Si6-C7-C8 78° | 0.044 |